# Geometry and vibrations (calculated, isolated molecules, Å, at the energy minimum)

## NC[C@]12CCC[C@]1(C(=O)NC1CCC1)SCC2, C13H22N2OS

Vibrational wavenumbers, cm⁻¹: 18, 43, 61, 72, 82, 135, 161, 187, 211, 218, 234, 278, 292, 301, 315, 344, 380, 389, 394, 442, 468, 496, 537, 596, 609, 631, 679, 697, 730, 764, 786, 793, 804, 817, 842, 868, 890, 903, 920, 931, 936, 948, 956, 962, 990, 998, 1012, 1042, 1071, 1074, 1082, 1110, 1114, 1144, 1156, 1174, 1190, 1198, 1202, 1224, 1235, 1244, 1253, 1256, 1259, 1262, 1272, 1277, 1286, 1297, 1314, 1319, 1326, 1336, 1375, 1393, 1416, 1482, 1483, 1487, 1492, 1502, 1504, 1513, 1517, 1525, 1539, 1661, 1706, 3035, 3051, 3058, 3063, 3067, 3073, 3075, 3078, 3080, 3095, 3120, 3122, 3122, 3123, 3133, 3133, 3134, 3144, 3145, 3515, 3563, 3598
Zero-point energy: 9.358 eV
Entropy at 298.15 K (vibrations below 60 cm^-1 counted as 60): 540.9 J/(mol K)
Rotational constants (GHz): 0.860, 0.278, 0.248

39
NC[C@]12CCC[C@]1(C(=O)NC1CCC1)SCC2 C13H22N2OS
C -0.491 -2.497 -3.219
C 0.373 0.440 1.790
S -2.050 -0.046 0.867
N 0.550 0.510 4.246
C -1.151 -1.459 1.665
H 0.038 0.655 5.106
H -0.558 2.755 -0.461
H 1.396 1.058 4.321
H -1.332 -0.991 -1.106
C 1.063 2.622 1.029
C -0.260 0.950 3.108
H -1.612 -1.622 2.637
H 0.907 -1.476 0.958
H -1.131 2.772 1.205
H 1.169 -1.196 -2.646
C -0.400 -1.887 -4.637
C -0.483 0.817 0.546
H -1.534 -2.609 -2.918
C 0.082 -1.177 -2.681
H -1.289 -2.354 1.063
H -1.256 0.536 3.237
H 0.048 -3.417 -3.003
C 0.341 -1.079 1.800
H 0.557 -2.113 -5.103
C 0.169 0.321 -0.774
C -0.389 2.347 0.532
C 1.633 1.274 1.554
O 1.167 0.867 -1.224
H 2.274 0.821 0.803
H -1.200 -2.115 -5.335
H 0.749 -1.484 2.723
N -0.406 -0.727 -1.406
H -0.374 2.036 3.065
H 2.222 1.404 2.461
H 1.677 2.995 0.216
C -0.391 -0.488 -3.981
H 1.053 3.377 1.815
H 0.246 0.287 -4.400
H -1.404 -0.105 -3.857

## NC[C@]12CCC[C@@]1(C(=O)NC1CCC1)SCC2, C13H22N2OS

Vibrational wavenumbers, cm⁻¹: 8, 41, 55, 79, 96, 164, 177, 193, 199, 207, 258, 269, 281, 315, 337, 360, 373, 394, 395, 454, 459, 490, 555, 572, 607, 621, 645, 704, 712, 763, 782, 791, 819, 839, 854, 876, 887, 897, 921, 932, 946, 953, 956, 982, 993, 1020, 1030, 1036, 1062, 1080, 1083, 1109, 1135, 1142, 1151, 1190, 1197, 1201, 1203, 1220, 1231, 1242, 1254, 1263, 1263, 1271, 1278, 1284, 1301, 1303, 1329, 1340, 1348, 1360, 1386, 1391, 1414, 1482, 1482, 1488, 1492, 1492, 1494, 1500, 1515, 1518, 1560, 1663, 1713, 3021, 3031, 3049, 3053, 3055, 3060, 3061, 3066, 3067, 3078, 3083, 3088, 3108, 3113, 3121, 3123, 3126, 3130, 3144, 3504, 3565, 3601
Zero-point energy: 9.359 eV
Entropy at 298.15 K (vibrations below 60 cm^-1 counted as 60): 536.2 J/(mol K)
Rotational constants (GHz): 0.727, 0.297, 0.269

39
NC[C@]12CCC[C@@]1(C(=O)NC1CCC1)SCC2 C13H22N2OS
C 1.068 -0.660 -1.316
N -0.917 0.769 0.941
C 2.195 1.525 -1.365
H -3.901 1.448 0.078
H 2.449 -1.220 1.769
H -1.075 -0.783 -1.514
H -1.701 2.485 2.887
H 2.107 2.589 -1.577
H 1.478 -2.390 0.873
H -2.445 1.117 3.746
H 3.688 -2.533 -0.209
C 2.056 -1.470 0.785
C -0.243 -0.400 0.904
S 1.954 1.266 0.413
H -0.175 -1.415 -2.872
H -0.565 -2.762 -0.310
C -0.210 -1.396 -1.780
C 2.343 -1.496 -1.600
H -0.390 1.600 0.722
C -2.431 1.678 2.815
C -3.767 2.190 2.230
C 1.110 0.695 -2.023
H -2.645 -0.112 1.586
H 3.839 -0.779 -0.201
C 1.138 -0.378 0.234
H -2.691 2.710 0.400
O -0.716 -1.453 1.313
H 3.190 1.190 -1.654
H 1.295 0.568 -3.091
H -4.594 1.537 2.499
N -0.470 -2.746 -1.318
H -4.044 3.221 2.431
H 0.145 1.195 -1.906
H 2.933 -1.053 -2.403
C -3.222 1.855 0.823
H 0.265 -3.384 -1.584
C 3.129 -1.602 -0.289
C -2.234 0.890 1.502
H 2.055 -2.493 -1.936

## NC[C@]12CCC[C@@H]1[C@H](Cl)CO2, C8H14ClNO

Vibrational wavenumbers, cm⁻¹: 92, 119, 136, 173, 200, 219, 261, 295, 333, 366, 413, 528, 543, 593, 642, 698, 734, 760, 794, 861, 878, 903, 937, 962, 973, 986, 1026, 1032, 1040, 1068, 1095, 1128, 1174, 1183, 1222, 1224, 1236, 1246, 1265, 1266, 1292, 1307, 1322, 1329, 1352, 1373, 1380, 1417, 1435, 1495, 1507, 1512, 1524, 1528, 1650, 2999, 3041, 3051, 3066, 3071, 3076, 3089, 3107, 3112, 3126, 3137, 3145, 3504, 3594
Zero-point energy: 5.960 eV
Entropy at 298.15 K (vibrations below 60 cm^-1 counted as 60): 414.7 J/(mol K)
Rotational constants (GHz): 1.295, 0.858, 0.720

25
NC[C@]12CCC[C@@H]1[C@H](Cl)CO2 C8H14ClNO
O 0.712 0.928 1.361
N -2.114 1.196 1.099
H -0.899 2.142 -0.948
H 1.044 -1.393 -2.384
C 0.961 -0.544 -0.370
C 0.339 -0.936 -1.693
H -0.487 -1.631 -1.550
H 2.148 -0.049 2.438
C -0.164 0.460 -2.197
C 1.196 -0.282 1.966
H 0.433 0.805 -3.039
H -1.620 1.558 1.905
C 1.357 -1.353 0.844
H -1.315 -0.786 1.276
C 0.022 0.514 0.181
H -3.031 0.912 1.414
H 0.500 -0.642 2.725
H -1.906 -0.323 -0.310
H 2.370 -1.735 0.791
Cl 0.349 -2.809 1.133
C -1.381 0.046 0.572
H 0.866 2.041 -1.063
H 1.868 0.028 -0.600
C -0.055 1.462 -1.003
H -1.193 0.390 -2.547

## NC[C@]12CCC[C@H]1C[C@@H](C(=O)O)C2, C10H17NO2

Vibrational wavenumbers, cm⁻¹: 12, 74, 95, 134, 158, 206, 227, 237, 280, 319, 342, 398, 412, 433, 540, 543, 589, 625, 631, 661, 751, 776, 843, 853, 863, 882, 901, 930, 947, 964, 980, 993, 1002, 1035, 1063, 1070, 1078, 1106, 1116, 1146, 1166, 1176, 1206, 1230, 1262, 1271, 1275, 1286, 1291, 1304, 1331, 1337, 1343, 1348, 1352, 1368, 1374, 1422, 1435, 1486, 1490, 1493, 1504, 1508, 1516, 1660, 1807, 2968, 3024, 3031, 3038, 3044, 3046, 3047, 3056, 3088, 3090, 3097, 3103, 3105, 3119, 3504, 3588, 3765
Zero-point energy: 7.264 eV
Entropy at 298.15 K (vibrations below 60 cm^-1 counted as 60): 454.5 J/(mol K)
Rotational constants (GHz): 1.178, 0.599, 0.491

30
NC[C@]12CCC[C@H]1C[C@@H](C(=O)O)C2 C10H17NO2
C -0.167 1.041 1.950
H -1.858 0.744 0.021
H -0.207 -0.808 -1.974
H 0.037 -4.782 -0.711
C -0.623 1.705 -1.497
C 0.900 1.818 -1.500
H 0.720 1.147 2.580
C 0.365 -2.950 -0.602
H 1.751 -0.772 -0.190
H -1.941 0.037 2.139
C 0.286 0.656 0.546
H -0.882 -1.919 0.778
H 1.263 2.731 -1.970
H -1.050 1.485 -2.476
H -1.156 0.224 3.542
C 1.236 1.732 -0.013
N -1.021 0.023 2.561
C -0.847 -0.813 -1.088
H 1.283 -1.055 1.494
C -0.897 0.593 -0.477
H -0.643 2.029 1.898
H 1.339 0.973 -2.035
H 1.018 2.696 0.457
C 0.916 -0.750 0.514
H -1.828 -1.183 -1.384
H 2.281 1.496 0.187
O 1.326 -3.032 -1.323
H -1.054 2.647 -1.151
O -0.372 -4.030 -0.264
C -0.176 -1.679 -0.013

## NC[C@]12CCC[C@@H]1C[C@H](C(=O)O)C2, C10H17NO2

Vibrational wavenumbers, cm⁻¹: 40, 90, 119, 141, 170, 208, 251, 268, 289, 320, 330, 376, 415, 492, 537, 577, 593, 610, 632, 693, 745, 762, 786, 804, 864, 877, 888, 900, 950, 954, 986, 996, 1008, 1047, 1055, 1079, 1113, 1120, 1127, 1154, 1163, 1172, 1200, 1211, 1240, 1258, 1274, 1284, 1285, 1305, 1313, 1322, 1333, 1342, 1369, 1377, 1407, 1420, 1426, 1493, 1500, 1504, 1512, 1516, 1523, 1671, 1800, 2978, 3012, 3044, 3052, 3056, 3065, 3067, 3075, 3082, 3092, 3107, 3118, 3120, 3135, 3505, 3588, 3771
Zero-point energy: 7.281 eV
Entropy at 298.15 K (vibrations below 60 cm^-1 counted as 60): 447.0 J/(mol K)
Rotational constants (GHz): 1.408, 0.619, 0.509

30
NC[C@]12CCC[C@@H]1C[C@H](C(=O)O)C2 C10H17NO2
H -1.930 0.149 0.988
C 2.148 1.659 0.786
H -0.378 0.812 1.462
H 2.325 -1.493 0.641
C 1.500 -0.784 0.630
H 0.524 1.879 -1.233
C -0.822 -2.188 0.339
C -1.553 -0.572 -1.436
H -1.119 -1.939 1.359
C 1.881 0.521 -0.158
C -1.966 -1.870 -0.673
C -0.446 0.006 -0.564
H -0.836 2.716 0.237
H -2.384 0.118 -1.570
C 0.286 -1.270 -0.146
H -0.546 -3.241 0.328
H 3.308 2.171 2.156
C 0.714 0.813 -1.137
O 3.213 1.405 1.576
H 0.663 -1.699 -1.084
H 0.967 0.426 -2.125
N -1.592 2.044 0.214
H -2.914 -1.735 -0.154
H -2.282 2.370 0.877
C -1.085 0.737 0.629
O 1.519 2.684 0.878
H 1.255 -0.557 1.667
H -2.106 -2.695 -1.369
H -1.159 -0.823 -2.422
H 2.814 0.355 -0.699

## NC[C@]12CCC[C@H]1CO[C@@H](F)SC2, C9H16FNOS

Vibrational wavenumbers, cm⁻¹: 32, 103, 122, 166, 188, 228, 245, 252, 278, 335, 345, 354, 367, 406, 440, 468, 532, 565, 613, 650, 718, 752, 782, 827, 868, 876, 887, 931, 937, 944, 962, 998, 1011, 1023, 1044, 1071, 1103, 1119, 1128, 1157, 1180, 1188, 1212, 1256, 1268, 1277, 1298, 1304, 1323, 1333, 1337, 1352, 1360, 1367, 1382, 1401, 1416, 1420, 1466, 1493, 1496, 1500, 1515, 1521, 1666, 3010, 3016, 3025, 3029, 3043, 3057, 3064, 3068, 3095, 3104, 3106, 3109, 3112, 3114, 3502, 3588
Zero-point energy: 6.831 eV
Entropy at 298.15 K (vibrations below 60 cm^-1 counted as 60): 451.8 J/(mol K)
Rotational constants (GHz): 1.030, 0.619, 0.459

29
NC[C@]12CCC[C@H]1CO[C@@H](F)SC2 C9H16FNOS
C 0.071 0.382 0.387
H 1.096 3.553 0.562
H 1.423 -0.493 -1.057
H 1.980 -2.426 0.223
H 0.097 -2.441 -1.740
H 2.500 -0.399 1.548
C 0.602 -0.842 -0.423
H -2.000 -0.283 0.520
C 0.849 1.625 -0.063
C -0.380 -1.553 -1.327
C -1.435 0.618 0.282
H 1.898 1.472 0.202
O -0.766 -0.780 -2.471
H -0.419 3.214 0.112
F -2.965 -1.007 -2.074
H -1.266 -1.882 -0.783
C -1.957 -0.112 -2.390
H -0.445 -0.440 2.331
H -1.718 1.369 1.021
C 0.408 0.056 1.858
C 1.572 -0.925 1.786
C 1.167 -1.819 0.621
H -2.166 0.284 -3.381
H 1.731 -1.471 2.715
H 0.377 -2.502 0.949
N 0.383 2.838 0.604
S -2.048 1.307 -1.276
H 0.612 0.967 2.420
H 0.797 1.689 -1.154